# Acidities (calculated, gas phase, 298.15 K, from a machine-learned potential, ±0.5 kcal/mol)

## CC(=O)CNC(=O)NCCO

ion formed	atom	deprotonation enthalpy (kcal/mol)
[CH2-]C(=O)CNC(=O)NCCO	C	343.3
CC(=O)CNC(=O)[N-]CCO	N	345.3
CC(=O)C[N-]C(=O)NCCO	N	346.6
CC(=O)[CH-]NC(=O)NCCO	C	350.5

## CC(=O)CNC(=O)NCN

ion formed	atom	deprotonation enthalpy (kcal/mol)
CC(=O)C[N-]C(=O)NCN	N	348.1
CC(=O)CNC(=O)[N-]CN	N	349.9
CC(=O)[CH-]NC(=O)NCN	C	351.5
[CH2-]C(=O)CNC(=O)NCN	C	353.9

## CC(=O)CNC(=O)NO

ion formed	atom	deprotonation enthalpy (kcal/mol)
CC(=O)C[N-]C(=O)NO	N	344.0
CC(=O)CNC(=O)[N-]O	N	344.0
CC(=O)[CH-]NC(=O)NO	C	344.9
CC(=O)CNC(=O)N[O-]	O	347.7
[CH2-]C(=O)CNC(=O)NO	C	348.0

## CC(=O)CNC(=O)Nc1ccc(N)cc1

ion formed	atom	deprotonation enthalpy (kcal/mol)
CC(=O)CNC(=O)[N-]c1ccc(N)cc1	N	345.1
CC(=O)C[N-]C(=O)Nc1ccc(N)cc1	N	346.7
[CH2-]C(=O)CNC(=O)Nc1ccc(N)cc1	C	346.9
CC(=O)[CH-]NC(=O)Nc1ccc(N)cc1	C	351.3
CC(=O)CNC(=O)Nc1ccc([NH-])cc1	N	354.0